**Conformers of Nc1nccc(C(=O)O)n1, calculated (gas phase, atoms numbered as in the SMILES, hydrogens last, machine-learned potential, ±0.004 eV)**

| conformer | shape | ΔE (eV) |
| --- | --- | --- |
| 1 | H11-N1-C2-N3 14°; C5-C6-C7-O8 -1°; C6-C7-O9-H15 0°; hydrogen bond O9-H···N10 1.98 Å | 0.000 |
| 2 | H11-N1-C2-N3 -166°; C5-C6-C7-O8 1°; C6-C7-O9-H15 -180° | 0.137 |
| 3 | H11-N1-C2-N3 167°; C5-C6-C7-O8 -179°; C6-C7-O9-H15 -180° | 0.180 |

15
Nc1nccc(C(=O)O)n1 conformer 1, 0.000 eV
N 2.272 -0.876 1.021
C 1.269 -0.138 0.486
N 1.539 1.150 0.224
C 0.562 1.851 -0.339
C -0.682 1.310 -0.649
C -0.846 -0.022 -0.324
C -2.147 -0.733 -0.596
O -3.095 -0.187 -1.087
O -2.140 -2.018 -0.241
N 0.110 -0.761 0.240
H 3.066 -0.378 1.377
H 2.042 -1.768 1.414
H 0.784 2.889 -0.548
H -1.478 1.875 -1.104
H -1.257 -2.193 0.127

15
Nc1nccc(C(=O)O)n1 conformer 2, 0.137 eV
N 2.655 0.714 -0.323
C 1.299 0.649 -0.371
N 0.671 1.622 -1.049
C -0.656 1.565 -1.045
C -1.370 0.569 -0.391
C -0.605 -0.383 0.266
C -1.311 -1.495 0.984
O -2.511 -1.605 1.002
O -0.481 -2.345 1.597
N 0.723 -0.364 0.289
H 3.139 -0.107 -0.013
H 3.106 1.321 -0.981
H -1.167 2.348 -1.590
H -2.446 0.520 -0.389
H -1.046 -3.008 2.013

15
Nc1nccc(C(=O)O)n1 conformer 3, 0.180 eV
N 2.455 -1.451 0.391
C 1.192 -0.956 0.424
N 0.360 -1.487 1.337
C -0.854 -0.954 1.385
C -1.263 0.083 0.554
C -0.316 0.535 -0.354
C -0.619 1.639 -1.328
O 0.144 2.066 -2.146
O -1.878 2.103 -1.174
N 0.910 0.030 -0.435
H 3.017 -1.215 -0.405
H 2.619 -2.319 0.863
H -1.530 -1.376 2.117
H -2.251 0.505 0.606
H -1.986 2.798 -1.835